## Geometry (computed, gas phase, Å, at the energy minimum)

41
C13H24N2S2
H 2.6438 -0.8402 0.0815
H -1.1810 1.4238 1.4100
H 0.0539 2.0237 -0.7305
C -2.3723 -0.3677 1.5873
S 2.5019 -2.6737 2.4648
C -0.1330 -0.1379 -0.6156
H 3.4246 0.6512 0.5934
H -1.5956 1.4401 -0.8328
H -0.4396 3.4606 -2.7116
C -1.0574 0.3816 1.7102
H -3.0428 -2.2355 2.0622
C -1.2311 -2.4206 1.1554
H -2.7355 -0.3279 0.5482
C 0.0865 -0.2609 0.9084
H 1.0678 3.0033 -4.5083
C -0.5696 1.2259 -1.1434
S 3.5329 -0.9244 2.3076
C 0.7850 -2.0986 2.6172
H -1.6333 2.8089 -3.8642
H 0.7758 -2.2565 0.4904
C 1.3704 0.5071 1.2784
H 1.3842 0.6963 2.3529
C -0.6791 2.6218 -3.3745
C 2.7169 -0.1214 0.8976
H 1.3017 1.4914 0.8101
C 0.9191 1.2704 -3.3016
H 0.7581 -1.2682 3.3202
H 0.8060 -0.4179 -1.1053
H -0.7803 0.3854 2.7672
C -0.4799 1.2760 -2.6519
H -1.1070 0.5064 -3.1040
H -1.1530 -3.4649 1.4600
H 0.2582 -2.9316 3.0848
N 0.4245 2.2543 -4.2916
H -1.5776 -2.4148 0.1129
N -2.1634 -1.7380 2.0400
H -3.1268 0.1007 2.2184
H -0.8662 -0.8720 -0.9526
H 1.2912 0.3418 -3.7315
H 1.6678 1.6762 -2.6103
C 0.1544 -1.7739 1.2506
SMILES: C1C[C@@]2(CCC3CNC3)CCSSC[C@H]2CN1

24
C9H14S
H 3.8636 -0.9268 -0.2140
H 2.9272 -2.4249 -0.0871
H -0.1113 2.4547 0.7786
C -0.9278 0.4581 0.5723
H 0.3829 0.8303 -1.0208
H -0.1707 -0.3637 -3.2510
H -2.9140 1.7917 1.8926
C -0.7915 1.7580 1.2489
C -0.4424 -1.1853 -1.2158
H -0.2261 2.5095 3.2674
H -2.1169 3.4289 1.8848
H 2.1951 -0.8733 0.3972
C -1.9954 2.3579 1.9329
H -1.0279 0.8744 3.2697
C -0.3846 -1.2800 -2.7197
H 0.7591 -2.9429 -1.8265
C 2.8702 -1.3603 -0.3033
H -1.6008 -0.2578 1.0383
H -1.0554 -1.9604 -3.2216
C 0.7305 -1.8638 -1.9047
S 2.3185 -1.0870 -1.9971
C -0.2902 0.1204 -0.5522
C -0.8688 1.8106 2.7553
H -1.1231 -1.8683 -0.7241
SMILES: CS[C@@H]1C[C@@H]1/C=C/C1CC1

26
C8H15BO2
H 0.6785 2.1250 0.0841
H 1.8957 1.1640 0.8968
H -0.3511 -2.1817 3.2656
H -0.8249 1.1531 -1.6018
C 0.8122 0.1383 -0.7082
C 1.3884 0.1924 -2.1388
H 1.0089 -0.8730 -0.3292
H -1.4098 -1.4296 -0.0992
H -2.6368 -0.3883 -0.8207
H -0.3371 -0.2707 -3.5652
H -1.9156 1.5193 0.5217
H 2.1840 -0.4460 2.0728
C 0.0733 -0.5139 -2.5878
O -0.7255 -1.4463 2.7754
C -0.5772 0.1171 -1.3385
H 0.1661 -1.5957 -2.4876
C -0.1667 0.6586 1.4634
C 0.9012 1.1152 0.4398
H -0.2423 1.4300 2.2414
H -2.2680 0.1788 1.6002
B 0.2496 -0.6531 2.2478
H 1.4233 1.2143 -2.5177
H 2.3367 -0.3031 -2.3353
C -1.5756 0.5274 0.8348
O 1.5454 -1.0320 2.4788
C -1.6328 -0.4000 -0.3926
SMILES: OB(O)[C@@H]1CC[C@@H]2CC[C@H]2C1

26
C8H15BO2
H -0.2752 -0.6828 1.9267
O 1.0197 -3.4210 0.6413
H -1.5693 -0.1406 -1.6846
H 1.7198 0.6893 1.0348
H -1.1389 -1.7301 0.8191
H 0.4683 1.0693 -1.7117
C -1.8253 1.9213 -0.9748
H -2.6329 2.4922 -0.5191
C -1.3826 0.3767 0.4426
O 2.8668 -2.0708 1.1023
C 0.7477 -0.9752 0.0579
H -3.1573 0.0810 -0.9317
H -2.1076 0.6164 1.2234
H -1.5736 2.3608 -1.9390
H 1.2148 2.3576 -0.7913
H 0.4654 -1.2353 -0.9707
C -0.5467 -0.8147 0.8732
H 2.4525 0.2484 -0.5074
C -2.1184 0.4033 -0.9165
C -0.6634 1.6846 0.0179
C 0.6617 1.4215 -0.6945
H 1.6124 -4.0785 1.0110
B 1.5916 -2.1840 0.6179
C 1.4964 0.3591 0.0127
H -0.5261 2.4262 0.8058
H 3.2003 -1.1747 1.0549
SMILES: OB(O)[C@@H]1CC[C@H]2CC[C@H]2C1

22
C11H9BrO
C -0.5737 1.3841 -2.0467
H -0.9372 1.1271 -3.0447
C -0.7822 -2.2712 -1.0122
H 0.3943 1.8705 -2.1627
H -2.2445 1.9320 -1.2191
C 0.8764 -1.0367 2.0751
C 0.6443 1.3547 0.6381
C 0.2746 -1.0577 0.7932
H 0.5347 2.2903 0.1119
C -0.4418 0.1262 -1.2339
C 1.3487 0.1296 2.6162
H -0.1096 -3.1808 0.7976
Br 1.8798 2.9210 2.6427
C -0.2068 -2.2654 0.2293
H 0.9619 -1.9631 2.6274
H -1.3500 -1.0826 -2.7240
C 1.2251 1.3231 1.8771
H 1.8087 0.1477 3.5927
C 0.1568 0.1530 0.0625
O -1.4134 2.3582 -1.4394
H -1.1483 -3.1931 -1.4404
C -0.8978 -1.0667 -1.7406
SMILES: OCc1cccc2ccc(Br)cc12

24
C12H10O2
H 2.2229 1.7206 -2.2823
O 3.0022 3.5079 -1.7950
C -0.5172 -3.8390 -0.0801
H 3.1005 1.0874 0.0494
H 0.2475 3.4580 0.4470
H -2.5092 -4.6322 0.2674
C 2.5633 2.4241 -1.5008
H 0.1649 -4.6397 -0.2964
C 0.9978 1.4670 0.1592
O 0.0160 -2.5893 -0.0806
C -2.1558 -2.4118 0.3924
C -1.6478 0.6474 0.5092
C -0.9950 -1.7206 0.2094
H -2.0934 2.7251 0.7625
C -0.0042 2.4067 0.3993
C -0.6555 -0.3063 0.2684
C 0.6645 0.1176 0.0924
H -3.1158 -1.9928 0.6350
H -2.6739 0.3357 0.6442
C 2.4123 1.9253 -0.0830
C -1.8412 -3.7924 0.2027
C -1.3201 1.9937 0.5752
H 1.4353 -0.6190 -0.0893
H 2.7017 2.7266 0.5941
SMILES: O=CCc1cccc(-c2ccco2)c1